Relaxed molecules: calculated positions (Å); atoms in the order of the SMILES, hydrogens last

C1: at (0.532, 2.537, -1.914)
O2: at (-0.536, 1.663, -1.622)
C3: at (-0.881, 1.715, -0.258)
C4: at (-1.977, 0.700, -0.025)
F5: at (-2.299, 0.768, 1.330)
C6: at (-1.587, -0.726, -0.378)
C7: at (-0.300, -1.175, 0.258)
C8: at (0.890, -1.169, -0.469)
C9: at (2.092, -1.553, 0.113)
C10: at (2.086, -1.942, 1.439)
F11: at (3.243, -2.316, 2.012)
C12: at (0.928, -1.962, 2.196)
C13: at (-0.264, -1.575, 1.595)
H14: at (0.741, 2.452, -2.976)
H15: at (0.268, 3.572, -1.680)
H16: at (1.425, 2.264, -1.345)
H17: at (-0.019, 1.471, 0.372)
H18: at (-1.240, 2.712, 0.017)
H19: at (-2.873, 0.981, -0.581)
H20: at (-1.504, -0.780, -1.464)
H21: at (-2.410, -1.375, -0.075)
H22: at (0.874, -0.854, -1.505)
H23: at (3.019, -1.555, -0.442)
H24: at (0.968, -2.273, 3.228)
H25: at (-1.177, -1.580, 2.172)

SMILES: COC[C@H](F)Cc1ccc(F)cc1

---

C1: at (1.217, -4.864, 0.530)
C2: at (0.131, -3.841, 0.580)
C3: at (0.309, -2.532, 0.343)
C4: at (-0.755, -1.555, 0.397)
C5: at (-0.579, -0.238, 0.157)
C6: at (-1.672, 0.703, 0.220)
C7: at (-1.638, 2.037, 0.003)
C8: at (-0.528, 2.882, -0.353)
C9: at (-0.492, 4.230, -0.568)
C10: at (0.857, 4.559, -0.893)
C11: at (1.544, 3.392, -0.854)
O12: at (0.722, 2.359, -0.527)
H13: at (1.323, -5.369, 1.491)
H14: at (0.996, -5.634, -0.210)
H15: at (2.172, -4.408, 0.277)
H16: at (-0.867, -4.189, 0.828)
H17: at (1.301, -2.167, 0.095)
H18: at (-1.748, -1.919, 0.647)
H19: at (0.407, 0.128, -0.092)
H20: at (-2.637, 0.280, 0.477)
H21: at (-2.566, 2.585, 0.100)
H22: at (-1.334, 4.897, -0.498)
H23: at (1.261, 5.529, -1.125)
H24: at (2.572, 3.135, -1.025)

SMILES: C/C=C/C=C/C=C\c1ccco1